Electron affinities of radicals (calculated, isolated molecules, 298.15 K, from a machine-learned potential, ±2 kJ/mol)

radical: anion | electron affinity (kJ/mol)
[CH2]S(=O)(=O)c1c[nH]c2cc(OC)ccc12: [CH2-]S(=O)(=O)c1c[nH]c2cc(OC)ccc12 | 209
C=CCOC(=O)NCC[O]: C=CCOC(=O)NCC[O-] | 238
C=CCOC(=O)[N]CCO: C=CCOC(=O)[N-]CCO | 293
COc1ccc2c(c1)[N]C=C2S(C)(=O)=O: COc1ccc2c(S(C)(=O)=O)c[n-]c2c1 | 312